Computed bonds broken and formed (isolated molecules, 298.15 K, bond dissociation enthalpies in kcal/mol, ±0.5 kcal/mol)

N#CC1CCNC(=O)C1 + CCl → CC#N + O=C1CC(Cl)CCN1: ΔH -5.2 kcal/mol
  broken: C-C in N#CC1CCNC(=O)C1 118.0, C-Cl in CCl 83.6
  formed: C-C in CC#N 122.3, C-Cl in O=C1CC(Cl)CCN1 84.5

N#CN1CCCCC1=O + ClCl → N#CN1C(=O)CCCC1Cl + Cl: ΔH -29.7 kcal/mol
  broken: C-H in N#CN1CCCCC1=O 94.4, Cl-Cl in ClCl 57.8
  formed: C-Cl in N#CN1C(=O)CCCC1Cl 78.9, H-Cl in Cl 103.0